## Calculated enthalpies of isomers (gas phase, 298.15 K)

### C13H19N5O3 (±0.3 kcal/mol)

isomer,relative enthalpy (kcal/mol)
O=C(N/C(=C/n1cnnn1)C1(O)CC1)[C@H]1CCCCOC1,0.0
O=C(N/C(=C\n1cnnn1)C1(O)CC1)[C@H]1CCCCOC1,0.3

### C15H14O2S (±0.8 kcal/mol)

isomer,relative enthalpy (kcal/mol)
O=C1OC[C@H](c2cccs2)[C@H]1Cc1ccccc1,0.0
Cc1ccc([C@H]2C(=O)OC[C@@H]2c2cccs2)cc1,0.2
O=C(CCC(=O)c1cccs1)Cc1ccccc1,7.3

### C17H32N2O3S (±0.3 kcal/mol)

isomer,relative enthalpy (kcal/mol)
O=S(=O)([C@H]1CCCCCOC1)[C@H]1CN[C@@H]2CCCCCN[C@@H]2C1,0.0
O=S(=O)([C@H]1CCCCCOC1)[C@H]1CN[C@H]2CCCCCN[C@@H]2C1,0.9
O=S(=O)([C@H]1CCCCCOC1)[C@H]1CN[C@@H]2CCCCCN[C@H]2C1,1.0
O=S(=O)([C@H]1CCCCCOC1)[C@H]1CN[C@H]2CCCCCN[C@H]2C1,2.5

### C7H5NOS (±0.5 kcal/mol)

isomer,relative enthalpy (kcal/mol)
CC(=O)c1ccc(C#N)s1,0.0
CC(=O)c1cscc1C#N,0.2
c1csc(-c2cnco2)c1,4.9
N#CCc1ccc(C=O)s1,7.1
C#Cc1cscc1C(N)=O,18.4
C#Cc1ccc(C(N)=O)s1,20.1
c1csc(-c2ccon2)c1,28.2
N#C[C@H]1O[C@@H]1c1cccs1,33.4

### C5H10FNO (±0.4 kcal/mol)

isomer,relative enthalpy (kcal/mol)
CC(=O)C[C@H](F)CN,0.0
CN(C)C[C@H](F)C=O,22.9

### C9H9NO4 (±0.2 kcal/mol)

isomer,relative enthalpy (kcal/mol)
O=C(O)C[C@H]1NC(=O)[C@H]1c1ccco1,0.0
O=C(O)C[C@H]1NC(=O)[C@@H]1c1ccco1,0.6

### C9H15NO3 (±0.2 kcal/mol)

isomer,relative enthalpy (kcal/mol)
COC(=O)[C@H]1CCO[C@H]2CCN[C@H]21,0.0
COC(=O)[C@H]1CCO[C@@H]2CCN[C@@H]21,0.9
COC(=O)[C@H]1CCO[C@H]2CCN[C@@H]21,2.1
COC(=O)[C@H]1CCO[C@@H]2CCN[C@H]21,4.2

### C12H20N6O3S2 (±0.3 kcal/mol)

isomer,relative enthalpy (kcal/mol)
CN(C)[C@H]1CCC[C@H](NC(=O)c2nnns2)[C@@H]1/C=C\S(N)(=O)=O,0.0
CN(C)[C@H]1CCC[C@H](NC(=O)c2nnns2)[C@@H]1/C=C/S(N)(=O)=O,3.2
CN(C)[C@H]1CCC[C@H](NC(=O)c2nnns2)[C@H]1/C=C\S(N)(=O)=O,5.3
CN(C)[C@H]1CCC[C@H](NC(=O)c2nnns2)[C@H]1/C=C/S(N)(=O)=O,5.8